# Enthalpies of isomers, computed (isolated molecules, 298.15 K)

## C20H23FN2O (±0.015 eV)

{"isomer": "CO[C@H](N[C@@H]1CCc2ccc3ccccc3c21)[C@]12CC[C@H](F)[C@H]1N2", "relative_enthalpy_ev": 0.046}
{"isomer": "CO[C@H](N[C@H]1CCc2ccc3ccccc3c21)[C@@]12CC[C@@H](F)[C@@H]1N2", "relative_enthalpy_ev": 0.011}
{"isomer": "CO[C@H](N[C@H]1CCc2ccc3ccccc3c21)[C@]12CC[C@H](F)[C@H]1N2", "relative_enthalpy_ev": 0.000}

## C5H8N2O3S (±0.02 eV)

{"isomer": "COc1c[nH]c(S(C)(=O)=O)n1", "relative_enthalpy_ev": 0.446}
{"isomer": "CS(=O)(=O)c1nc(CO)c[nH]1", "relative_enthalpy_ev": 0.129}
{"isomer": "CS(=O)(=O)c1c[nH]c(CO)n1", "relative_enthalpy_ev": 0.000}

## C8H15N3O3 (±0.01 eV)

{"isomer": "CC(=O)N[C@H]1C[C@H](C(N)=O)[C@@H](CO)N1", "relative_enthalpy_ev": 0.232}
{"isomer": "CC(=O)N[C@H]1C[C@H](C(N)=O)[C@H](CO)N1", "relative_enthalpy_ev": 0.216}
{"isomer": "CC(=O)N[C@H]1C[C@@H](C(N)=O)[C@H](CO)N1", "relative_enthalpy_ev": 0.000}

## C7H12O2 (±0.008 eV)

{"isomer": "C=CO[C@H](C)/C=C\\CO", "relative_enthalpy_ev": 0.069}
{"isomer": "C=CO[C@H](C)/C=C/CO", "relative_enthalpy_ev": 0.000}

## C12H15NO3 (±0.011 eV)

{"isomer": "COc1ccc(CC(=O)/C=C(/O)CN)cc1", "relative_enthalpy_ev": 0.219}
{"isomer": "COc1ccc(CC(=O)/C=C(\\O)CN)cc1", "relative_enthalpy_ev": 0.000}

## C14H11FO2 (±0.012 eV)

{"isomer": "Fc1ccc([C@H]2O[C@H]2Oc2ccccc2)cc1", "relative_enthalpy_ev": 0.020}
{"isomer": "Fc1ccc([C@H]2O[C@@H]2Oc2ccccc2)cc1", "relative_enthalpy_ev": 0.000}

## C11H11N9O3 (±0.014 eV)

{"isomer": "NN[C@H](c1ccnc(O)n1)c1nc([C@H](O)c2ncncn2)no1", "relative_enthalpy_ev": 0.039}
{"isomer": "NN[C@H](c1ccnc(O)n1)c1nc([C@@H](O)c2ncncn2)no1", "relative_enthalpy_ev": 0.000}

## C12H15N7O (±0.013 eV)

{"isomer": "C(=C/[C@H]1CO[C@@H](NCc2nn[nH]n2)C1)/c1ncccn1", "relative_enthalpy_ev": 0.110}
{"isomer": "C(=C/[C@H]1CO[C@H](NCc2nn[nH]n2)C1)/c1ncccn1", "relative_enthalpy_ev": 0.108}
{"isomer": "C(=C\\[C@H]1CO[C@H](NCc2nn[nH]n2)C1)/c1ncccn1", "relative_enthalpy_ev": 0.032}
{"isomer": "C(=C\\[C@H]1CO[C@@H](NCc2nn[nH]n2)C1)/c1ncccn1", "relative_enthalpy_ev": 0.000}